Calculated reaction energies (gas phase, 298.15 K, ±0.6 kcal/mol):

| reaction | type | ΔH (kcal/mol) |
| --- | --- | --- |
| COC(=O)COCO + water (O) → methanol (CO) + O=C(O)COCO | hydrolysis of the C(=O)-O bond | 5.9 |
| COC(=O)COCO + chlorine (ClCl) → COC(=O)COC(O)Cl + hydrogen chloride (Cl) | chlorination of a saturated carbon | -34.0 |
| COC(=O)COCO → COC(=O)COC=O + hydrogen ([H][H]) | loss of hydrogen from the alcohol | 4.7 |
| COC(=O)COCO + methane (C) → CCOCO + methyl formate (COC=O) | exchange of groups with methane | 7.2 |
| COC(=O)COCO + methane (C) → methyl acetate (COC(C)=O) + COCO | exchange of groups with methane | 3.0 |
| COC(=O)COCO + chlorine (ClCl) → O=C(COCO)OCCl + hydrogen chloride (Cl) | chlorination of a saturated carbon | -25.4 |
| CC#CC(CC(C)(C)C)=NC + methane (C) → CC#CC=NC + CCC(C)(C)C | exchange of groups with methane | 8.5 |
| CC#CC(CC(C)(C)C)=NC + hydrogen ([H][H]) → CC#CC(CC(C)(C)C)NC | hydrogenation of the C=N bond | -15.8 |
| CC#CC(CC(C)(C)C)=NC + chlorine (ClCl) → CN=C(C#CCCl)CC(C)(C)C + hydrogen chloride (Cl) | chlorination of a saturated carbon | -23.5 |
| CC#CC(CC(C)(C)C)=NC + hydrogen ([H][H]) → CC=CC(CC(C)(C)C)=NC | hydrogenation of the C#C bond to C=C | -37.4 |